Calculated conformers (gas phase, atoms numbered as in the SMILES, hydrogens last, ±0.004 eV):

CO/C=C\C(=O)CC1CC1

conformer: shape | relative energy (eV)
- 1: C1-O2-C3-C4 -179°; C3-C4-C5-O6 -180°; C4-C5-C7-C8 177°; C5-C7-C8-C9 -159° | 0.000
- 2: C1-O2-C3-C4 180°; C3-C4-C5-O6 174°; C4-C5-C7-C8 -74°; C5-C7-C8-C9 -76° | 0.001
- 3: C1-O2-C3-C4 -177°; C3-C4-C5-O6 174°; C4-C5-C7-C8 -95°; C5-C7-C8-C9 84° | 0.026

CS[C@H](C)C[N+](=O)[O-]

- 1: C1-S2-C3-C4 -164°; S2-C3-C5-N6 -175°; C3-C5-N6-O7 -115° | 0.000
- 2: C1-S2-C3-C4 55°; S2-C3-C5-N6 -177°; C3-C5-N6-O7 63° | 0.027
- 3: C1-S2-C3-C4 -70°; S2-C3-C5-N6 -179°; C3-C5-N6-O7 -117° | 0.037
- 4: C1-S2-C3-C4 68°; S2-C3-C5-N6 -54°; C3-C5-N6-O7 -62° | 0.040
- 5: C1-S2-C3-C4 -177°; S2-C3-C5-N6 53°; C3-C5-N6-O7 -104° | 0.061

17
CS[C@H](C)C[N+](=O)[O-] conformer 1, 0.000 eV
C 2.13 -1.51 0.03
S 0.89 -1.13 -1.21
C -0.35 -0.30 -0.19
C -1.66 -0.25 -0.96
C 0.14 1.10 0.18
N -0.82 1.74 1.12
O -1.42 2.73 0.75
O -0.96 1.20 2.21
H 2.57 -0.61 0.46
H 1.71 -2.13 0.82
H 2.92 -2.07 -0.47
H -0.47 -0.88 0.73
H -2.42 0.27 -0.38
H -1.53 0.29 -1.90
H -2.01 -1.25 -1.18
H 1.09 1.06 0.70
H 0.20 1.74 -0.70

17
CS[C@H](C)C[N+](=O)[O-] conformer 2, 0.027 eV
C -0.66 1.70 1.59
S -1.64 1.15 0.18
C -0.66 -0.24 -0.44
C -0.37 -1.31 0.60
C 0.60 0.29 -1.11
N 1.38 -0.85 -1.69
O 0.84 -1.48 -2.58
O 2.49 -1.08 -1.22
H -1.18 2.57 1.98
H -0.61 0.94 2.36
H 0.34 2.01 1.29
H -1.30 -0.67 -1.22
H 0.32 -0.94 1.37
H -1.29 -1.63 1.08
H 0.10 -2.18 0.14
H 1.27 0.78 -0.40
H 0.36 0.95 -1.93

17
CS[C@H](C)C[N+](=O)[O-] conformer 3, 0.037 eV
C 2.42 1.11 -0.55
S 0.77 1.65 -0.07
C -0.01 0.03 0.19
C -0.22 -0.75 -1.09
C -1.32 0.33 0.90
N -2.03 -0.95 1.20
O -3.11 -1.14 0.67
O -1.46 -1.73 1.94
H 2.41 0.59 -1.51
H 2.86 0.49 0.22
H 3.02 2.02 -0.66
H 0.63 -0.53 0.88
H -0.66 -1.72 -0.88
H 0.72 -0.92 -1.61
H -0.88 -0.20 -1.76
H -1.99 0.91 0.28
H -1.15 0.82 1.86

17
CS[C@H](C)C[N+](=O)[O-] conformer 4, 0.040 eV
C 0.04 1.97 -0.84
S 1.10 1.25 0.43
C 0.67 -0.51 0.31
C 1.14 -1.16 -0.98
C -0.81 -0.77 0.50
N -1.30 -0.18 1.78
O -0.81 -0.60 2.81
O -2.15 0.69 1.71
H 0.32 3.02 -0.89
H 0.22 1.52 -1.81
H -1.01 1.90 -0.57
H 1.20 -0.95 1.16
H 0.63 -0.74 -1.84
H 2.21 -1.01 -1.11
H 0.94 -2.23 -0.97
H -1.00 -1.84 0.58
H -1.41 -0.34 -0.29

CS[C@H]1CCC[C@H](S(C)(=O)=O)N1

- 1: C1-S2-C3-C4 169°; C6-C7-S8-C9 173°; S2 on C3 equatorial; S8 on C7 axial | 0.000
- 2: C1-S2-C3-C4 169°; C6-C7-S8-C9 176° | 0.102
- 3: C1-S2-C3-C4 57°; C6-C7-S8-C9 174°; S2 on C3 equatorial; S8 on C7 axial | 0.115
- 4: C1-S2-C3-C4 161°; C6-C7-S8-C9 69° | 0.183
- 5: C1-S2-C3-C4 -57°; C6-C7-S8-C9 71° | 0.198

CS[C@H]1CCC[C@@H](S(C)(=O)=O)N1

- 1: C1-S2-C3-C4 -60°; C6-C7-S8-C9 60°; S2 on C3 equatorial; S8 on C7 equatorial | 0.000
- 2: C1-S2-C3-C4 170°; C6-C7-S8-C9 59°; S2 on C3 equatorial; S8 on C7 equatorial | 0.036
- 3: C1-S2-C3-C4 80°; C6-C7-S8-C9 61°; S2 on C3 equatorial; S8 on C7 equatorial | 0.053
- 4: C1-S2-C3-C4 -63°; C6-C7-S8-C9 -172°; S2 on C3 equatorial; S8 on C7 equatorial | 0.103
- 5: C1-S2-C3-C4 52°; C6-C7-S8-C9 -173°; S2 on C3 equatorial; S8 on C7 equatorial | 0.106

C=C/C=C/[C@H](C=O)CC(C)=O

- 1: C1-C2-C3-C4 179°; C3-C4-C5-C6 -111°; C4-C5-C6-O7 -114°; C4-C5-C8-C9 -175°; C5-C8-C9-C10 -158° | 0.000
- 2: C1-C2-C3-C4 -180°; C3-C4-C5-C6 26°; C4-C5-C6-O7 -119°; C4-C5-C8-C9 -170°; C5-C8-C9-C10 -154° | 0.025
- 3: C1-C2-C3-C4 179°; C3-C4-C5-C6 -123°; C4-C5-C6-O7 -124°; C4-C5-C8-C9 -76°; C5-C8-C9-C10 162° | 0.039
- 4: C1-C2-C3-C4 180°; C3-C4-C5-C6 -118°; C4-C5-C6-O7 -169°; C4-C5-C8-C9 65°; C5-C8-C9-C10 -174° | 0.045
- 5: C1-C2-C3-C4 -179°; C3-C4-C5-C6 32°; C4-C5-C6-O7 -125°; C4-C5-C8-C9 -67°; C5-C8-C9-C10 171° | 0.050

C=C/C=C\[C@H](C=O)CC(C)=O

- 1: C1-C2-C3-C4 179°; C3-C4-C5-C6 -102°; C4-C5-C6-O7 -117°; C4-C5-C8-C9 -174°; C5-C8-C9-C10 -152° | 0.000
- 2: C1-C2-C3-C4 179°; C3-C4-C5-C6 54°; C4-C5-C6-O7 -136°; C4-C5-C8-C9 -68°; C5-C8-C9-C10 171° | 0.060
- 3: C1-C2-C3-C4 180°; C3-C4-C5-C6 -100°; C4-C5-C6-O7 -152°; C4-C5-C8-C9 67°; C5-C8-C9-C10 174° | 0.065